## Geometry, calculated (gas phase, Å, at the energy minimum)

21
C6H13FSi
H 0.6503 1.0935 -3.1422
H -2.2006 -1.7543 2.3720
H 2.0832 -0.3341 1.2267
C 1.1584 0.1862 0.9836
C -0.0293 -0.8126 0.9260
H 1.0160 0.9469 1.7531
H 0.3691 -1.8193 0.7700
F -1.0087 -0.0266 -3.2812
H -0.7551 1.6506 -2.2051
H 0.8458 1.8690 -0.3594
C -0.8010 -0.4136 -0.3409
C -0.1767 0.7751 -2.5070
C 1.2287 0.8469 -0.4120
H -1.5859 0.5466 2.7037
H -1.4487 0.4487 -0.1449
H 2.2455 0.9019 -0.7974
C 0.3048 0.0125 -1.3030
H -0.2439 -1.2027 3.6527
H 0.8348 -0.8810 -1.6452
Si -1.0615 -0.8192 2.4825
H -1.4254 -1.2146 -0.7320

Structure: FC[C@H]1CC[C@@H]([SiH3])C1

28
C12H14ClF
C -3.1029 -1.4221 -1.6385
H 3.0497 -0.7045 0.3555
C 0.3026 -0.7792 -0.0569
H 1.0320 0.7259 -1.4355
C -3.6272 -0.1398 -1.6708
H -3.6793 -2.2500 -2.0240
H -0.3358 0.3601 1.7239
H 3.2588 0.8758 -0.4027
H 1.7160 -0.8651 -1.7403
H -1.4227 -2.6215 -1.0766
C -1.0816 -0.5592 -0.6054
C -1.8333 -1.6204 -1.1035
H 0.7913 -0.9403 2.0607
H 0.4625 -1.8563 0.0120
C 2.5232 0.1934 0.0176
H -1.0759 1.5666 -0.2749
C 1.7469 0.7949 1.1863
Cl -5.2066 0.1231 -2.3321
C 0.5477 -0.1514 1.3453
C 1.4088 -0.1786 -0.9531
H 2.9609 -0.0211 2.7618
C -2.9027 0.9401 -1.1810
C 2.5338 0.9375 2.4605
C -1.6375 0.7218 -0.6544
H 1.3916 1.7869 0.8912
F 3.5886 1.8241 2.2757
H -3.3283 1.9323 -1.2138
H 1.9193 1.3270 3.2729

Structure: FC[C@H]1CC[C@H](c2ccc(Cl)cc2)C1